**Bond dissociation enthalpies, computed (isolated molecules, 298.15 K, some bonds left out, ±0.6 kcal/mol)**

**CC(C)CC(=O)Nc1cccc(S(C)(=O)=O)c1**

bond	radicals formed	bond dissociation enthalpy (kcal/mol)
C-C	[CH3] + C[CH]CC(=O)Nc1cccc(S(C)(=O)=O)c1	89.3
C-C	C[CH]C + [CH2]C(=O)Nc1cccc(S(C)(=O)=O)c1	85.3
C-C	[CH2]C(C)C + CS(=O)(=O)c1cccc(N[C]=O)c1	88.9
C-N	CC(C)C[C]=O + CS(=O)(=O)c1cccc([NH])c1	85.0
C-N	CC(C)CC([NH])=O + CS(=O)(=O)c1c[c]ccc1	111.1
C-S	CC(C)CC(=O)Nc1c[c]ccc1 + C[S](=O)=O	83.2
C-S	CC(C)CC(=O)Nc1cccc([S](=O)=O)c1 + [CH3]	71.8
C-H	[CH2]C(C)CC(=O)Nc1cccc(S(C)(=O)=O)c1 + [H]	102.0
C-H	C[C](C)CC(=O)Nc1cccc(S(C)(=O)=O)c1 + [H]	96.9
C-H	CC(C)[CH]C(=O)Nc1cccc(S(C)(=O)=O)c1 + [H]	94.0
N-H	CC(C)CC(=O)[N]c1cccc(S(C)(=O)=O)c1 + [H]	97.9
C-H	CC(C)CC(=O)Nc1[c]ccc(S(C)(=O)=O)c1 + [H]	113.4
C-H	CC(C)CC(=O)Nc1c[c]cc(S(C)(=O)=O)c1 + [H]	113.0
C-H	CC(C)CC(=O)Nc1cc[c]c(S(C)(=O)=O)c1 + [H]	115.0
C-H	[CH2]S(=O)(=O)c1cccc(NC(=O)CC(C)C)c1 + [H]	104.3
C-H	CC(C)CC(=O)Nc1[c]c(S(C)(=O)=O)ccc1 + [H]	114.9

**CC(C)CC(=O)Nc1cccc([N+](=O)[O-])c1**

bond	radicals formed	bond dissociation enthalpy (kcal/mol)
C-C	[CH3] + C[CH]CC(=O)Nc1cccc([N+](=O)[O-])c1	89.0
C-C	C[CH]C + [CH2]C(=O)Nc1cccc([N+](=O)[O-])c1	84.8
C-C	[CH2]C(C)C + O=[C]Nc1cccc([N+](=O)[O-])c1	89.1
C-N	CC(C)C[C]=O + [NH]c1cccc([N+](=O)[O-])c1	85.1
C-N	CC(C)CC([NH])=O + O=[N+]([O-])c1c[c]ccc1	111.1
C-H	[CH2]C(C)CC(=O)Nc1cccc([N+](=O)[O-])c1 + [H]	102.0
C-H	C[C](C)CC(=O)Nc1cccc([N+](=O)[O-])c1 + [H]	97.0
C-H	CC(C)[CH]C(=O)Nc1cccc([N+](=O)[O-])c1 + [H]	94.0
N-H	CC(C)CC(=O)[N]c1cccc([N+](=O)[O-])c1 + [H]	98.7
C-H	CC(C)CC(=O)Nc1[c]ccc([N+](=O)[O-])c1 + [H]	113.7
C-H	CC(C)CC(=O)Nc1c[c]cc([N+](=O)[O-])c1 + [H]	113.3
C-H	CC(C)CC(=O)Nc1cc[c]c([N+](=O)[O-])c1 + [H]	116.2
C-H	CC(C)CC(=O)Nc1[c]c([N+](=O)[O-])ccc1 + [H]	115.9
C-N	CC(C)CC(=O)Nc1c[c]ccc1 + O=[N+][O-]	73.6

**CC(C)c1cccc(NC(=O)CC(C)(C)C)c1**

bond	radicals formed	bond dissociation enthalpy (kcal/mol)
C-C	[CH3] + C[CH]c1cccc(NC(=O)CC(C)(C)C)c1	77.2
C-C	C[CH]C + CC(C)(C)CC(=O)Nc1c[c]ccc1	101.1
C-N	CC(C)c1c[c]ccc1 + CC(C)(C)CC([NH])=O	110.4
C-N	CC(C)c1cccc([NH])c1 + CC(C)(C)C[C]=O	83.0
C-C	CC(C)c1cccc(N[C]=O)c1 + [CH2]C(C)(C)C	87.6
C-C	[CH2]C(=O)Nc1cccc(C(C)C)c1 + C[C](C)C	83.2
C-C	C[C](C)CC(=O)Nc1cccc(C(C)C)c1 + [CH3]	86.7
C-H	[CH2]C(C)c1cccc(NC(=O)CC(C)(C)C)c1 + [H]	101.8
C-H	C[C](C)c1cccc(NC(=O)CC(C)(C)C)c1 + [H]	87.0
C-H	CC(C)c1[c]ccc(NC(=O)CC(C)(C)C)c1 + [H]	113.0
C-H	CC(C)c1c[c]cc(NC(=O)CC(C)(C)C)c1 + [H]	112.6
C-H	CC(C)c1cc[c]c(NC(=O)CC(C)(C)C)c1 + [H]	113.2
N-H	CC(C)c1cccc([N]C(=O)CC(C)(C)C)c1 + [H]	96.5
C-H	CC(C)c1cccc(NC(=O)[CH]C(C)(C)C)c1 + [H]	94.8
C-H	[CH2]C(C)(C)CC(=O)Nc1cccc(C(C)C)c1 + [H]	102.4
C-H	CC(C)c1[c]c(NC(=O)CC(C)(C)C)ccc1 + [H]	112.3

**CC(C)c1cccc(NC(=O)CC(F)(F)F)c1**

bond	radicals formed	bond dissociation enthalpy (kcal/mol)
C-C	[CH3] + C[CH]c1cccc(NC(=O)CC(F)(F)F)c1	77.0
C-C	C[CH]C + O=C(CC(F)(F)F)Nc1c[c]ccc1	101.3
C-N	CC(C)c1c[c]ccc1 + [NH]C(=O)CC(F)(F)F	111.7
C-N	CC(C)c1cccc([NH])c1 + O=[C]CC(F)(F)F	84.9
C-C	CC(C)c1cccc(N[C]=O)c1 + [CH2]C(F)(F)F	87.3
C-C	[CH2]C(=O)Nc1cccc(C(C)C)c1 + F[C](F)F	94.6
C-F	CC(C)c1cccc(NC(=O)C[C](F)F)c1 + [F]	126.3
C-H	[CH2]C(C)c1cccc(NC(=O)CC(F)(F)F)c1 + [H]	101.8
C-H	C[C](C)c1cccc(NC(=O)CC(F)(F)F)c1 + [H]	87.0
C-H	CC(C)c1[c]ccc(NC(=O)CC(F)(F)F)c1 + [H]	113.1
C-H	CC(C)c1c[c]cc(NC(=O)CC(F)(F)F)c1 + [H]	112.8
C-H	CC(C)c1cc[c]c(NC(=O)CC(F)(F)F)c1 + [H]	113.4
N-H	CC(C)c1cccc([N]C(=O)CC(F)(F)F)c1 + [H]	98.9
C-H	CC(C)c1cccc(NC(=O)[CH]C(F)(F)F)c1 + [H]	99.7
C-H	CC(C)c1[c]c(NC(=O)CC(F)(F)F)ccc1 + [H]	112.5

**CC(C)c1cccc(NC(=O)CC(N)=O)c1**

bond	radicals formed	bond dissociation enthalpy (kcal/mol)
C-C	[CH3] + C[CH]c1cccc(NC(=O)CC(N)=O)c1	77.2
C-C	C[CH]C + NC(=O)CC(=O)Nc1c[c]ccc1	100.9
C-N	CC(C)c1c[c]ccc1 + [NH]C(=O)CC(N)=O	113.0
C-N	CC(C)c1cccc([NH])c1 + NC(=O)C[C]=O	86.8
C-C	CC(C)c1cccc(N[C]=O)c1 + [CH2]C(N)=O	86.5
C-C	[CH2]C(=O)Nc1cccc(C(C)C)c1 + N[C]=O	86.2
C-N	CC(C)c1cccc(NC(=O)C[C]=O)c1 + [NH2]	101.8
C-H	[CH2]C(C)c1cccc(NC(=O)CC(N)=O)c1 + [H]	101.8
C-H	CC(C)c1[c]ccc(NC(=O)CC(N)=O)c1 + [H]	112.9
C-H	CC(C)c1c[c]cc(NC(=O)CC(N)=O)c1 + [H]	112.6
C-H	CC(C)c1cc[c]c(NC(=O)CC(N)=O)c1 + [H]	113.8
N-H	CC(C)c1cccc([N]C(=O)CC(N)=O)c1 + [H]	97.6
C-H	CC(C)c1cccc(NC(=O)[CH]C(N)=O)c1 + [H]	92.2
N-H	CC(C)c1cccc(NC(=O)CC([NH])=O)c1 + [H]	114.7
C-H	CC(C)c1[c]c(NC(=O)CC(N)=O)ccc1 + [H]	112.4

**CC(C)c1cccc(NC(=O)CCN)c1**

bond	radicals formed	bond dissociation enthalpy (kcal/mol)
C-C	[CH3] + C[CH]c1cccc(NC(=O)CCN)c1	78.8
C-C	C[CH]C + NCCC(=O)Nc1c[c]ccc1	100.8
C-N	CC(C)c1c[c]ccc1 + [NH]C(=O)CCN	112.1
C-N	CC(C)c1cccc([NH])c1 + NCC[C]=O	85.8
C-C	CC(C)c1cccc(N[C]=O)c1 + [CH2]CN	90.7
C-C	[CH2]C(=O)Nc1cccc(C(C)C)c1 + [CH2]N	82.0
C-N	[CH2]CC(=O)Nc1cccc(C(C)C)c1 + [NH2]	88.9
C-H	[CH2]C(C)c1cccc(NC(=O)CCN)c1 + [H]	101.7
C-H	C[C](C)c1cccc(NC(=O)CCN)c1 + [H]	87.5
C-H	CC(C)c1[c]ccc(NC(=O)CCN)c1 + [H]	112.9
C-H	CC(C)c1c[c]cc(NC(=O)CCN)c1 + [H]	112.4
C-H	CC(C)c1cc[c]c(NC(=O)CCN)c1 + [H]	113.4
N-H	CC(C)c1cccc([N]C(=O)CCN)c1 + [H]	98.1
C-H	CC(C)c1cccc(NC(=O)[CH]CN)c1 + [H]	95.6
C-H	CC(C)c1cccc(NC(=O)C[CH]N)c1 + [H]	92.5
N-H	CC(C)c1cccc(NC(=O)CC[NH])c1 + [H]	100.6
C-H	CC(C)c1[c]c(NC(=O)CCN)ccc1 + [H]	112.3

**CC(C)c1cccc(NC(=O)CCl)c1**

bond	radicals formed	bond dissociation enthalpy (kcal/mol)
C-C	[CH3] + C[CH]c1cccc(NC(=O)CCl)c1	76.9
C-C	C[CH]C + O=C(CCl)Nc1c[c]ccc1	101.2
C-N	CC(C)c1c[c]ccc1 + [NH]C(=O)CCl	113.4
C-N	CC(C)c1cccc([NH])c1 + O=[C]CCl	85.7
C-C	CC(C)c1cccc(N[C]=O)c1 + [CH2]Cl	85.2
C-Cl	[CH2]C(=O)Nc1cccc(C(C)C)c1 + [Cl]	80.1
C-H	[CH2]C(C)c1cccc(NC(=O)CCl)c1 + [H]	101.8
C-H	C[C](C)c1cccc(NC(=O)CCl)c1 + [H]	86.9
C-H	CC(C)c1[c]ccc(NC(=O)CCl)c1 + [H]	113.0
C-H	CC(C)c1c[c]cc(NC(=O)CCl)c1 + [H]	112.7
C-H	CC(C)c1cc[c]c(NC(=O)CCl)c1 + [H]	113.5
N-H	CC(C)c1cccc([N]C(=O)CCl)c1 + [H]	98.3
C-H	CC(C)c1cccc(NC(=O)[CH]Cl)c1 + [H]	92.9
C-H	CC(C)c1[c]c(NC(=O)CCl)ccc1 + [H]	112.5

**CC(C)c1cccc(NC(=O)CF)c1**

bond	radicals formed	bond dissociation enthalpy (kcal/mol)
C-C	[CH3] + C[CH]c1cccc(NC(=O)CF)c1	77.0
C-C	C[CH]C + O=C(CF)Nc1c[c]ccc1	101.2
C-N	CC(C)c1c[c]ccc1 + [NH]C(=O)CF	114.7
C-N	CC(C)c1cccc([NH])c1 + O=[C]CF	87.3
C-C	CC(C)c1cccc(N[C]=O)c1 + [CH2]F	88.8
C-F	[CH2]C(=O)Nc1cccc(C(C)C)c1 + [F]	108.6
C-H	[CH2]C(C)c1cccc(NC(=O)CF)c1 + [H]	101.8
C-H	C[C](C)c1cccc(NC(=O)CF)c1 + [H]	87.5
C-H	CC(C)c1[c]ccc(NC(=O)CF)c1 + [H]	113.0
C-H	CC(C)c1c[c]cc(NC(=O)CF)c1 + [H]	112.7
C-H	CC(C)c1cc[c]c(NC(=O)CF)c1 + [H]	113.5
N-H	CC(C)c1cccc([N]C(=O)CF)c1 + [H]	99.8
C-H	CC(C)c1cccc(NC(=O)[CH]F)c1 + [H]	95.2
C-H	CC(C)c1[c]c(NC(=O)CF)ccc1 + [H]	113.0